**Computed conformers of CP(C)C(=O)CCC(=O)C1CC1 (isolated molecules, atoms numbered as in the SMILES, hydrogens last, ±0.1 kcal/mol)**

conformer  shape                                                                                      energy above the lowest (kcal/mol)
1          C1-P2-C4-O5 -29°; P2-C4-C6-C7 -157°; C4-C6-C7-C8 64°; C6-C7-C8-O9 4°; C7-C8-C10-C11 -151°  0.00
2          C1-P2-C4-O5 22°; P2-C4-C6-C7 158°; C4-C6-C7-C8 -67°; C6-C7-C8-O9 -2°; C7-C8-C10-C11 145°   0.01
3          C1-P2-C4-O5 125°; P2-C4-C6-C7 160°; C4-C6-C7-C8 -63°; C6-C7-C8-O9 -25°; C7-C8-C10-C11 18°  1.54
4          C1-P2-C4-O5 -30°; P2-C4-C6-C7 166°; C4-C6-C7-C8 176°; C6-C7-C8-O9 -1°; C7-C8-C10-C11 147°  1.63